Reaction energies (calculated, gas phase, 298.15 K, from a machine-learned potential, ±0.03 eV):

{"reaction": "N#CCCC(N)c1ccc(F)cc1 + O[N+](=O)[O-] -> N#CCCC(N)c1ccc(F)c([N+](=O)[O-])c1 + O", "type": "nitration of the aromatic ring with nitric acid", "heat_of_reaction_ev": -1.006, "gibbs_energy_of_reaction_ev": -0.937}
{"reaction": "N#CCCC(N)c1ccc(F)cc1 + C -> C#N + CCCC(N)c1ccc(F)cc1", "type": "exchange of groups with methane", "heat_of_reaction_ev": 0.480, "gibbs_energy_of_reaction_ev": 0.441}
{"reaction": "CN(C)COC(=O)C(N)CO + C -> CC(N)CO + CN(C)COC=O", "type": "exchange of groups with methane", "heat_of_reaction_ev": 0.385, "gibbs_energy_of_reaction_ev": 0.300}
{"reaction": "CN(C)COC(=O)C(N)CO + ClCl -> CN(C)COC(=O)C(N)C(O)Cl + Cl", "type": "chlorination of a saturated carbon", "heat_of_reaction_ev": -1.476, "gibbs_energy_of_reaction_ev": -1.416}
{"reaction": "COC(=O)Cc1ccnc(O)c1 + C -> COC(C)=O + Cc1ccnc(O)c1", "type": "exchange of groups with methane", "heat_of_reaction_ev": 0.026, "gibbs_energy_of_reaction_ev": -0.127}
{"reaction": "COC(=O)Cc1ccnc(O)c1 + ClCl -> COC(=O)Cc1ccnc(O)c1Cl + Cl", "type": "chlorination of the aromatic ring", "heat_of_reaction_ev": -1.187, "gibbs_energy_of_reaction_ev": -1.157}
{"reaction": "CCCC#CCC#N + C -> CC#CCCC + CC#N", "type": "exchange of groups with methane", "heat_of_reaction_ev": -0.110, "gibbs_energy_of_reaction_ev": -0.182}
{"reaction": "CCCC#CCC#N + [H][H] -> CCCC=CCC#N", "type": "hydrogenation of the C#C bond to C=C", "heat_of_reaction_ev": -1.820, "gibbs_energy_of_reaction_ev": -1.415}
{"reaction": "CP(C)c1nccc(C#CC=NO)n1 + ClCl -> CP(CCl)c1nccc(C#CC=NO)n1 + Cl", "type": "chlorination of a saturated carbon", "heat_of_reaction_ev": -1.171, "gibbs_energy_of_reaction_ev": -1.137}
{"reaction": "CP(C)c1nccc(C#CC=NO)n1 + O[N+](=O)[O-] -> CP(C)c1nc(C#CC=NO)cc([N+](=O)[O-])n1 + O", "type": "nitration of the aromatic ring with nitric acid", "heat_of_reaction_ev": -1.158, "gibbs_energy_of_reaction_ev": -1.094}
{"reaction": "CC(=O)NN1CCC(C)CC1 + ClCl -> CC(=O)NN1CCC(C)C(Cl)C1 + Cl", "type": "chlorination of a saturated carbon", "heat_of_reaction_ev": -1.320, "gibbs_energy_of_reaction_ev": -1.294}
{"reaction": "CC(=O)NN1CCC(C)CC1 + C -> CC + CC1CCN(NC=O)CC1", "type": "exchange of groups with methane", "heat_of_reaction_ev": 0.376, "gibbs_energy_of_reaction_ev": 0.354}
{"reaction": "CS(=O)(=O)c1ccc(S(C)(=O)=O)nc1 + ClCl -> CS(=O)(=O)c1ccc(S(C)(=O)=O)c(Cl)n1 + Cl", "type": "chlorination of the aromatic ring", "heat_of_reaction_ev": -1.162, "gibbs_energy_of_reaction_ev": -1.117}
{"reaction": "CS(=O)(=O)c1ccc(S(C)(=O)=O)nc1 + ClCl -> CS(=O)(=O)c1ccc(S(=O)(=O)CCl)nc1 + Cl", "type": "chlorination of a saturated carbon", "heat_of_reaction_ev": -0.988, "gibbs_energy_of_reaction_ev": -0.952}